# Calculated reaction thermochemistry (isolated molecules, 298.15 K, ±2 kJ/mol)

{"reaction": "C[N+](C)([O-])CCCCO + C (methane) → CCC[N+](C)(C)[O-] + CCO (ethanol)", "delta_h_kj_per_mol": 34.2, "gibbs_energy_of_reaction_kj_per_mol": 18.8}
{"reaction": "C[N+](C)([O-])CCCCO + ClCl (chlorine) → C[N+](C)([O-])CCCC(O)Cl + Cl (hydrogen chloride)", "delta_h_kj_per_mol": -155.0, "gibbs_energy_of_reaction_kj_per_mol": -150.4}
{"reaction": "C[N+](C)([O-])CCCF + C (methane) → CCC[N+](C)(C)[O-] + CF (fluoromethane)", "delta_h_kj_per_mol": 28.1, "gibbs_energy_of_reaction_kj_per_mol": 22.6}
{"reaction": "C[N+](C)([O-])CCCF + ClCl (chlorine) → C[N+](C)([O-])CCC(F)Cl + Cl (hydrogen chloride)", "delta_h_kj_per_mol": -133.5, "gibbs_energy_of_reaction_kj_per_mol": -129.1}
{"reaction": "C[N+](C)([O-])CCCN + C (methane) → CCCN + C[N+](C)(C)[O-]", "delta_h_kj_per_mol": 27.9, "gibbs_energy_of_reaction_kj_per_mol": 15.6}
{"reaction": "C[N+](C)([O-])CCCN + ClCl (chlorine) → C[N+](C)([O-])CCC(N)Cl + Cl (hydrogen chloride)", "delta_h_kj_per_mol": -154.2, "gibbs_energy_of_reaction_kj_per_mol": -152.5}
{"reaction": "C[N+](C)([O-])CCCO + ClCl (chlorine) → C[N+]([O-])(CCl)CCCO + Cl (hydrogen chloride)", "delta_h_kj_per_mol": -117.1, "gibbs_energy_of_reaction_kj_per_mol": -114.9}
{"reaction": "C[N+](C)([O-])CCCO + ClCl (chlorine) → C[N+](C)([O-])CC(Cl)CO + Cl (hydrogen chloride)", "delta_h_kj_per_mol": -125.0, "gibbs_energy_of_reaction_kj_per_mol": -122.7}
{"reaction": "C[N+](C)([O-])CCCl + ClCl (chlorine) → C[N+](C)([O-])CC(Cl)Cl + Cl (hydrogen chloride)", "delta_h_kj_per_mol": -106.2, "gibbs_energy_of_reaction_kj_per_mol": -103.6}
{"reaction": "C[N+](C)([O-])CCCl + C (methane) → CCCl (chloroethane) + C[N+](C)(C)[O-]", "delta_h_kj_per_mol": 12.5, "gibbs_energy_of_reaction_kj_per_mol": 5.9}
{"reaction": "C[N+](C)([O-])CCF + C (methane) → CC[N+](C)(C)[O-] + CF (fluoromethane)", "delta_h_kj_per_mol": 23.3, "gibbs_energy_of_reaction_kj_per_mol": 17.9}
{"reaction": "C[N+](C)([O-])CCF + C (methane) → CCF + C[N+](C)(C)[O-]", "delta_h_kj_per_mol": 14.6, "gibbs_energy_of_reaction_kj_per_mol": 8.2}
{"reaction": "C[N+](C)([O-])CCN + C (methane) → CC[N+](C)(C)[O-] + CN (methylamine)", "delta_h_kj_per_mol": 24.5, "gibbs_energy_of_reaction_kj_per_mol": 14.5}
{"reaction": "C[N+](C)([O-])CCN + C (methane) → CCN (ethylamine) + C[N+](C)(C)[O-]", "delta_h_kj_per_mol": 23.9, "gibbs_energy_of_reaction_kj_per_mol": 15.9}
{"reaction": "C[N+](C)([O-])CCS + ClCl (chlorine) → C[N+](C)([O-])C(Cl)CS + Cl (hydrogen chloride)", "delta_h_kj_per_mol": -125.5, "gibbs_energy_of_reaction_kj_per_mol": -123.5}
{"reaction": "C[N+](C)([O-])CCS + ClCl (chlorine) → C[N+](C)([O-])CC(S)Cl + Cl (hydrogen chloride)", "delta_h_kj_per_mol": -113.8, "gibbs_energy_of_reaction_kj_per_mol": -110.9}